Computed bond strengths (gas phase, 298.15 K, ±2 kJ/mol)

C=CC(SC#N)c1ccc(Cl)cc1:

bond: radicals formed; bond dissociation enthalpy (kJ/mol)
- C-S: C=C[CH]c1ccc(Cl)cc1 + N#C[S]; 204.0
- C-H: C=C[C](SC#N)c1ccc(Cl)cc1 + hydrogen atom, [H]; 330.6
- C-C: vinyl radical, [CH]=C + N#CS[CH]c1ccc(Cl)cc1; 364.6
- C-C: C=C[CH]SC#N + Clc1cc[c]cc1; 366.0
- C-Cl: C=CC(SC#N)c1cc[c]cc1 + chlorine atom, [Cl]; 405.3
- C-S: C=CC([S])c1ccc(Cl)cc1 + [C]#N; 427.6
- C-H: C=[C]C(SC#N)c1ccc(Cl)cc1 + hydrogen atom, [H]; 451.1
- C-H: [CH]=CC(SC#N)c1ccc(Cl)cc1 + hydrogen atom, [H]; 469.2
- C-H: C=CC(SC#N)c1[c]cc(Cl)cc1 + hydrogen atom, [H]; 474.6
- C-H: C=CC(SC#N)c1c[c]c(Cl)cc1 + hydrogen atom, [H]; 480.4

C=CC(SC#N)c1ccccc1:

- C-S: C=C[CH]c1ccccc1 + N#C[S]; 207.0
- C-H: C=C[C](SC#N)c1ccccc1 + hydrogen atom, [H]; 331.9
- C-C: C=C[CH]SC#N + phenyl radical, [c]1ccccc1; 365.2
- C-C: vinyl radical, [CH]=C + N#CS[CH]c1ccccc1; 365.6
- C-S: C=CC([S])c1ccccc1 + [C]#N; 429.1
- C-H: C=[C]C(SC#N)c1ccccc1 + hydrogen atom, [H]; 451.8
- C-H: [CH]=CC(SC#N)c1ccccc1 + hydrogen atom, [H]; 469.1
- C-H: C=CC(SC#N)c1c[c]ccc1 + hydrogen atom, [H]; 472.9
- C-H: C=CC(SC#N)c1cc[c]cc1 + hydrogen atom, [H]; 473.6
- C-H: C=CC(SC#N)c1[c]cccc1 + hydrogen atom, [H]; 473.6

C=CC(SC#N)c1cccs1:

- C-S: C=C[CH]c1cccs1 + N#C[S]; 202.4
- C-H: C=C[C](SC#N)c1cccs1 + hydrogen atom, [H]; 318.6
- C-C: vinyl radical, [CH]=C + N#CS[CH]c1cccs1; 356.4
- C-C: C=C[CH]SC#N + [c]1cccs1; 383.7
- C-S: C=CC([S])c1cccs1 + [C]#N; 427.7
- C-H: C=[C]C(SC#N)c1cccs1 + hydrogen atom, [H]; 453.7
- C-H: [CH]=CC(SC#N)c1cccs1 + hydrogen atom, [H]; 468.9
- C-H: C=CC(SC#N)c1[c]ccs1 + hydrogen atom, [H]; 484.3
- C-H: C=CC(SC#N)c1c[c]cs1 + hydrogen atom, [H]; 485.1
- C-H: C=CC(SC#N)c1cc[c]s1 + hydrogen atom, [H]; 493.7

C=CC(SC)SC#N:

- C-S: C=C[CH]SC + N#C[S]; 218.3
- C-S: C=C[CH]SC#N + C[S]; 239.9
- C-S: C=CC([S])SC#N + methyl radical, [CH3]; 318.2
- C-H: C=C[C](SC)SC#N + hydrogen atom, [H]; 341.4
- C-C: vinyl radical, [CH]=C + CS[CH]SC#N; 387.5
- C-H: [CH2]SC(C=C)SC#N + hydrogen atom, [H]; 398.0
- C-S: C=CC([S])SC + [C]#N; 416.5
- C-H: C=[C]C(SC)SC#N + hydrogen atom, [H]; 455.8
- C-H: [CH]=CC(SC)SC#N + hydrogen atom, [H]; 469.2